Conformers (calculated, gas phase, atoms numbered as in the SMILES, hydrogens last, from a machine-learned potential, ±0.1 kcal/mol)

N#CC[C@@H](O)/C=C/C=O

conformer: shape, energy above the lowest (kcal/mol)
- 1: C2-C3-C4-O5 60°; C3-C4-O5-H13 -65°; C3-C4-C6-C7 -120°; C6-C7-C8-O9 -179°, 0.00
- 2: C2-C3-C4-O5 -61°; C3-C4-O5-H13 64°; C3-C4-C6-C7 -132°; C6-C7-C8-O9 179°, 0.47
- 3: C2-C3-C4-O5 -67°; C3-C4-O5-H13 175°; C3-C4-C6-C7 119°; C6-C7-C8-O9 179°, 0.82
- 4: C2-C3-C4-O5 65°; C3-C4-O5-H13 -172°; C3-C4-C6-C7 119°; C6-C7-C8-O9 179°, 1.37
- 5: C2-C3-C4-O5 -59°; C3-C4-O5-H13 61°; C3-C4-C6-C7 -128°; C6-C7-C8-O9 1°, 1.73

16
N#CC[C@@H](O)/C=C/C=O conformer 1, 0.00 kcal/mol
N -1.06 3.00 2.49
C -1.15 2.21 1.65
C -1.16 1.19 0.60
C 0.28 0.74 0.30
O 0.88 0.20 1.44
C 0.26 -0.28 -0.79
C 0.72 -1.53 -0.66
C 0.63 -2.46 -1.79
O 1.01 -3.61 -1.76
H -1.64 1.61 -0.29
H -1.74 0.34 0.94
H 0.84 1.61 -0.06
H 0.97 0.88 2.11
H -0.17 0.03 -1.73
H 1.16 -1.89 0.26
H 0.18 -2.04 -2.71

16
N#CC[C@@H](O)/C=C/C=O conformer 2, 0.47 kcal/mol
N -0.22 -2.17 -2.11
C 0.59 -1.75 -1.40
C 1.58 -1.13 -0.52
C 1.13 0.29 -0.13
O 1.01 1.11 -1.26
C -0.11 0.24 0.72
C -1.19 0.99 0.52
C -2.35 0.87 1.42
O -3.35 1.53 1.32
H 2.53 -1.07 -1.06
H 1.72 -1.75 0.36
H 1.94 0.72 0.46
H 0.30 0.76 -1.82
H -0.09 -0.46 1.55
H -1.26 1.72 -0.28
H -2.24 0.11 2.22

16
N#CC[C@@H](O)/C=C/C=O conformer 3, 0.82 kcal/mol
N 2.24 0.31 -2.45
C 1.64 -0.47 -1.84
C 0.84 -1.43 -1.07
C 0.50 -0.89 0.32
O 1.73 -0.81 1.02
C -0.18 0.44 0.27
C -1.41 0.67 0.74
C -2.01 2.01 0.65
O -3.12 2.27 1.05
H 1.41 -2.35 -0.96
H -0.07 -1.65 -1.62
H -0.17 -1.62 0.80
H 1.57 -0.40 1.87
H 0.40 1.25 -0.17
H -2.01 -0.11 1.19
H -1.37 2.79 0.20

16
N#CC[C@@H](O)/C=C/C=O conformer 4, 1.37 kcal/mol
N -0.38 4.07 0.63
C 0.07 3.02 0.46
C 0.64 1.69 0.28
C -0.41 0.70 -0.23
O -0.77 1.15 -1.52
C 0.16 -0.68 -0.29
C -0.31 -1.72 0.41
C 0.31 -3.05 0.28
O -0.06 -4.02 0.90
H 1.04 1.34 1.23
H 1.45 1.74 -0.44
H -1.27 0.71 0.44
H -1.51 0.63 -1.84
H 1.00 -0.82 -0.97
H -1.14 -1.63 1.09
H 1.16 -3.12 -0.43

N#Cc1ccc(C(=O)/C=C/[C@@H](O)B(O)O)cc1

- 1: C5-C6-C7-O8 163°; C6-C7-C9-C10 179°; C9-C10-C11-O12 143°; C10-C11-O12-H23 -59°; C10-C11-B13-O14 62°; hydrogen bond O15-H···O12 2.12 Å, 0.00
- 2: C5-C6-C7-O8 166°; C6-C7-C9-C10 173°; C9-C10-C11-O12 142°; C10-C11-O12-H23 -63°; C10-C11-B13-O14 47°; hydrogen bond O15-H···O12 2.14 Å, 2.22
- 3: C5-C6-C7-O8 164°; C6-C7-C9-C10 168°; C9-C10-C11-O12 140°; C10-C11-O12-H23 112°; C10-C11-B13-O14 70°; hydrogen bond O12-H···O15 2.15 Å, 5.50
- 4: C5-C6-C7-O8 166°; C6-C7-C9-C10 173°; C9-C10-C11-O12 145°; C10-C11-O12-H23 114°; C10-C11-B13-O14 -112°; hydrogen bond O12-H···O14 2.15 Å, 5.54
- 5: C5-C6-C7-O8 -161°; C6-C7-C9-C10 -168°; C9-C10-C11-O12 150°; C10-C11-O12-H23 114°; C10-C11-B13-O14 -112°; hydrogen bond O12-H···O14 2.16 Å, 5.59

N#Cc1ccc(C(=O)/C=C\[C@@H](O)B(O)O)cc1

- 1: C5-C6-C7-O8 -163°; C6-C7-C9-C10 -153°; C9-C10-C11-O12 149°; C10-C11-O12-H23 119°; C10-C11-B13-O14 -111°; hydrogen bond O12-H···O14 2.13 Å; hydrogen bond O15-H···O8 1.81 Å, 0.00
- 2: C5-C6-C7-O8 163°; C6-C7-C9-C10 155°; C9-C10-C11-O12 70°; C10-C11-O12-H23 -68°; C10-C11-B13-O14 -134°; hydrogen bond O12-H···O8 1.91 Å; hydrogen bond O14-H···O12 2.12 Å, 2.73
- 3: C5-C6-C7-O8 -159°; C6-C7-C9-C10 -174°; C9-C10-C11-O12 152°; C10-C11-O12-H23 -74°; C10-C11-B13-O14 -134°; hydrogen bond O14-H···O12 2.11 Å, 4.64

N#Cc1ccc(C(=O)/C=C/[C@@H](O)C2CC2)cc1

- 1: C5-C6-C7-O8 16°; C6-C7-C9-C10 -172°; C9-C10-C11-O12 -4°; C10-C11-O12-H23 168°; C10-C11-C13-C14 88°, 0.00
- 2: C5-C6-C7-O8 -17°; C6-C7-C9-C10 172°; C9-C10-C11-O12 -3°; C10-C11-O12-H23 169°; C10-C11-C13-C14 157°, 0.05
- 3: C5-C6-C7-O8 15°; C6-C7-C9-C10 -166°; C9-C10-C11-O12 -3°; C10-C11-O12-H23 88°; C10-C11-C13-C14 -47°, 1.34
- 4: C5-C6-C7-O8 163°; C6-C7-C9-C10 168°; C9-C10-C11-O12 0°; C10-C11-O12-H23 -165°; C10-C11-C13-C14 -80°, 1.59
- 5: C5-C6-C7-O8 162°; C6-C7-C9-C10 164°; C9-C10-C11-O12 125°; C10-C11-O12-H23 163°; C10-C11-C13-C14 159°, 1.80

N#Cc1ccc(C(=O)/C=C\[C@@H](O)C2CC2)cc1

- 1: C5-C6-C7-O8 163°; C6-C7-C9-C10 154°; C9-C10-C11-O12 78°; C10-C11-O12-H23 -70°; C10-C11-C13-C14 -86°; hydrogen bond O12-H···O8 2.01 Å, 0.00
- 2: C5-C6-C7-O8 -15°; C6-C7-C9-C10 154°; C9-C10-C11-O12 79°; C10-C11-O12-H23 -69°; C10-C11-C13-C14 83°; hydrogen bond O12-H···O8 2.05 Å, 0.12
- 3: C5-C6-C7-O8 19°; C6-C7-C9-C10 -151°; C9-C10-C11-O12 133°; C10-C11-O12-H23 164°; C10-C11-C13-C14 160°, 0.84
- 4: C5-C6-C7-O8 160°; C6-C7-C9-C10 163°; C9-C10-C11-O12 -33°; C10-C11-O12-H23 65°; C10-C11-C13-C14 84°; hydrogen bond O12-H···O8 1.85 Å, 1.32

N#Cc1ccc([C@@H](O)/C=C/C(=O)CF)cc1

- 1: C5-C6-C7-O8 -48°; C6-C7-O8-H20 -57°; C6-C7-C9-C10 -119°; C9-C10-C11-O12 0°; C10-C11-C13-F14 -1°, 0.00
- 2: C5-C6-C7-O8 -13°; C6-C7-O8-H20 176°; C6-C7-C9-C10 116°; C9-C10-C11-O12 -2°; C10-C11-C13-F14 1°, 0.39
- 3: C5-C6-C7-O8 -39°; C6-C7-O8-H20 -63°; C6-C7-C9-C10 12°; C9-C10-C11-O12 -4°; C10-C11-C13-F14 -1°, 0.97
- 4: C5-C6-C7-O8 145°; C6-C7-O8-H20 -57°; C6-C7-C9-C10 107°; C9-C10-C11-O12 2°; C10-C11-C13-F14 -1°, 0.97